Conformers (computed, isolated molecules, atoms numbered as in the SMILES, hydrogens last, ±0.1 kcal/mol)

CCNC(=O)OCc1ccccc1:

conformer: shape, energy above the lowest (kcal/mol)
1: C1-C2-N3-C4 77°; C2-N3-C4-O5 9°; N3-C4-O6-C7 176°; C4-O6-C7-C8 -87°; O6-C7-C8-C9 -88°, 0.00
2: C1-C2-N3-C4 76°; C2-N3-C4-O5 10°; N3-C4-O6-C7 -174°; C4-O6-C7-C8 85°; O6-C7-C8-C9 84°, 0.11
3: C1-C2-N3-C4 171°; C2-N3-C4-O5 -8°; N3-C4-O6-C7 -177°; C4-O6-C7-C8 86°; O6-C7-C8-C9 85°, 0.63
4: C1-C2-N3-C4 -161°; C2-N3-C4-O5 10°; N3-C4-O6-C7 177°; C4-O6-C7-C8 -84°; O6-C7-C8-C9 -81°, 0.64
5: C1-C2-N3-C4 -79°; C2-N3-C4-O5 -9°; N3-C4-O6-C7 178°; C4-O6-C7-C8 -180°; O6-C7-C8-C9 87°, 0.90

CC(=O)C[C@@H](O)/C=C/O:

1: C1-C2-C4-C5 172°; C2-C4-C5-O6 61°; C4-C5-O6-H16 -61°; C4-C5-C7-C8 119°; C7-C8-O9-H19 -2°; hydrogen bond O6-H···O3 2.06 Å, 0.00
2: C1-C2-C4-C5 177°; C2-C4-C5-O6 61°; C4-C5-O6-H16 -65°; C4-C5-C7-C8 2°; C7-C8-O9-H19 2°; hydrogen bond O6-H···O3 2.09 Å, 0.92
3: C1-C2-C4-C5 -161°; C2-C4-C5-O6 -59°; C4-C5-O6-H16 58°; C4-C5-C7-C8 6°; C7-C8-O9-H19 1°; hydrogen bond O6-H···O3 2.01 Å, 1.76
4: C1-C2-C4-C5 -165°; C2-C4-C5-O6 -62°; C4-C5-O6-H16 61°; C4-C5-C7-C8 122°; C7-C8-O9-H19 -177°; hydrogen bond O6-H···O3 2.07 Å, 1.94
5: C1-C2-C4-C5 41°; C2-C4-C5-O6 55°; C4-C5-O6-H16 169°; C4-C5-C7-C8 127°; C7-C8-O9-H19 0°, 2.10

19
CC(=O)C[C@@H](O)/C=C/O conformer 1, 0.00 kcal/mol
C -0.736 -1.789 -2.517
C -0.734 -0.498 -1.745
O -1.106 0.544 -2.249
C -0.249 -0.563 -0.315
C -0.083 0.807 0.335
O -1.328 1.487 0.377
C 0.422 0.683 1.733
C 1.580 1.215 2.117
O 2.126 1.154 3.360
H 0.288 -2.150 -2.625
H -1.289 -2.552 -1.968
H -1.178 -1.638 -3.496
H -0.972 -1.153 0.257
H 0.692 -1.117 -0.290
H 0.639 1.385 -0.252
H -1.601 1.585 -0.542
H -0.208 0.153 2.441
H 2.214 1.767 1.438
H 1.523 0.682 3.941

19
CC(=O)C[C@@H](O)/C=C/O conformer 2, 0.92 kcal/mol
C -2.957 -0.109 0.747
C -1.612 -0.775 0.644
O -1.451 -1.934 0.970
C -0.479 0.071 0.109
C 0.855 -0.658 0.117
O 0.794 -1.823 -0.697
C 2.002 0.160 -0.384
C 1.931 1.428 -0.783
O 2.971 2.177 -1.242
H -3.263 0.257 -0.233
H -2.892 0.756 1.407
H -3.691 -0.812 1.127
H -0.433 0.985 0.707
H -0.736 0.371 -0.911
H 1.066 -0.961 1.149
H 0.163 -2.408 -0.262
H 2.952 -0.363 -0.429
H 1.019 2.005 -0.779
H 3.761 1.632 -1.257

19
CC(=O)C[C@@H](O)/C=C/O conformer 3, 1.76 kcal/mol
C -1.266 -1.037 2.049
C -0.753 0.093 1.199
O -0.093 0.995 1.674
C -1.135 0.058 -0.266
C -0.268 0.922 -1.176
O -0.320 2.284 -0.778
C 1.156 0.457 -1.301
C 1.655 -0.668 -0.793
O 2.943 -1.094 -0.903
H -2.331 -1.190 1.873
H -0.759 -1.960 1.762
H -1.080 -0.831 3.098
H -1.167 -0.977 -0.612
H -2.162 0.431 -0.320
H -0.720 0.910 -2.169
H -0.019 2.297 0.139
H 1.804 1.126 -1.857
H 1.070 -1.378 -0.227
H 3.445 -0.437 -1.392

19
CC(=O)C[C@@H](O)/C=C/O conformer 4, 1.94 kcal/mol
C 2.306 -1.334 -1.289
C 1.360 -1.002 -0.168
O 1.766 -0.751 0.950
C -0.115 -1.013 -0.502
C -0.998 -0.329 0.542
O -0.904 -1.002 1.789
C -0.704 1.136 0.655
C -1.648 2.050 0.452
O -1.392 3.387 0.549
H 2.295 -0.520 -2.016
H 1.978 -2.234 -1.809
H 3.311 -1.464 -0.903
H -0.408 -2.064 -0.589
H -0.260 -0.561 -1.485
H -2.036 -0.448 0.229
H 0.023 -0.945 2.047
H 0.296 1.447 0.932
H -2.665 1.773 0.199
H -2.206 3.873 0.416

CC(=O)C[C@@H](O)/C=C\O:

1: C1-C2-C4-C5 171°; C2-C4-C5-O6 60°; C4-C5-O6-H16 -60°; C4-C5-C7-C8 -118°; C7-C8-O9-H19 -2°; hydrogen bond O6-H···O3 2.00 Å; hydrogen bond O9-H···O6 1.82 Å, 0.00
2: C1-C2-C4-C5 170°; C2-C4-C5-O6 165°; C4-C5-O6-H16 174°; C4-C5-C7-C8 102°; C7-C8-O9-H19 -26°; hydrogen bond O9-H···O3 1.86 Å, 1.54
3: C1-C2-C4-C5 54°; C2-C4-C5-O6 49°; C4-C5-O6-H16 57°; C4-C5-C7-C8 -159°; C7-C8-O9-H19 9°; hydrogen bond O9-H···O6 1.92 Å, 4.01
4: C1-C2-C4-C5 165°; C2-C4-C5-O6 173°; C4-C5-O6-H16 -76°; C4-C5-C7-C8 -116°; C7-C8-O9-H19 -3°; hydrogen bond O9-H···O6 1.84 Å, 4.40

19
CC(=O)C[C@@H](O)/C=C\O conformer 1, 0.00 kcal/mol
C -0.176 3.106 -0.361
C -0.481 1.664 -0.657
O -1.098 1.336 -1.653
C 0.034 0.638 0.327
C -0.500 -0.767 0.065
O -0.117 -1.202 -1.236
C 0.009 -1.734 1.087
C 0.784 -2.804 0.874
O 1.266 -3.258 -0.302
H 0.905 3.251 -0.350
H -0.625 3.745 -1.115
H -0.545 3.373 0.629
H 1.126 0.628 0.271
H -0.220 0.960 1.340
H -1.594 -0.728 0.115
H -0.506 -0.569 -1.851
H -0.279 -1.541 2.111
H 1.096 -3.424 1.702
H 0.921 -2.674 -0.994

19
CC(=O)C[C@@H](O)/C=C\O conformer 2, 1.54 kcal/mol
C 1.727 -2.183 -0.337
C 0.739 -1.201 0.225
O -0.271 -1.580 0.790
C 1.071 0.258 0.065
C -0.068 1.186 0.443
O 0.524 2.478 0.563
C -1.181 1.215 -0.559
C -2.352 0.579 -0.439
O -2.703 -0.284 0.539
H 1.515 -3.181 0.033
H 2.745 -1.889 -0.088
H 1.643 -2.174 -1.425
H 1.933 0.467 0.706
H 1.400 0.448 -0.959
H -0.460 0.869 1.414
H -0.187 3.105 0.714
H -1.032 1.843 -1.428
H -3.145 0.728 -1.158
H -1.897 -0.685 0.902

19
CC(=O)C[C@@H](O)/C=C\O conformer 3, 4.01 kcal/mol
C 2.430 -1.140 -0.143
C 2.055 0.216 0.391
O 2.690 0.758 1.268
C 0.835 0.888 -0.207
C -0.405 0.007 -0.161
O -0.582 -0.533 1.161
C -1.627 0.741 -0.633
C -2.876 0.374 -0.322
O -3.228 -0.665 0.465
H 2.429 -1.145 -1.233
H 3.409 -1.421 0.233
H 1.693 -1.870 0.193
H 0.660 1.816 0.338
H 1.046 1.142 -1.250
H -0.242 -0.882 -0.775
H -0.636 0.208 1.773
H -1.498 1.598 -1.278
H -3.735 0.911 -0.697
H -2.417 -1.002 0.877

19
CC(=O)C[C@@H](O)/C=C\O conformer 4, 4.40 kcal/mol
C -2.629 -0.030 1.423
C -1.705 -0.389 0.291
O -1.800 -1.437 -0.310
C -0.658 0.643 -0.069
C 0.455 0.107 -0.963
O 1.290 1.195 -1.381
C 1.293 -0.910 -0.253
C 2.590 -0.824 0.061
O 3.449 0.188 -0.196
H -2.058 0.004 2.352
H -3.051 0.963 1.269
H -3.421 -0.768 1.507
H -0.228 1.069 0.839
H -1.183 1.460 -0.578
H 0.002 -0.361 -1.840
H 0.838 1.691 -2.065
H 0.779 -1.816 0.030
H 3.075 -1.636 0.584
H 2.962 0.852 -0.703